# Reaction enthalpies from bond strengths (calculated, gas phase, 298.15 K, bond dissociation enthalpies in kJ/mol, machine-learned potential, ±3 kJ/mol)

CC(C)(C)c1cccc(C=CCC#N)c1 + OO -> CC(C)(C)O + N#CCC=Cc1cccc(O)c1
Broken: C-C in CC(C)(C)c1cccc(C=CCC#N)c1 412, O-O in OO 210
Formed: C-O in CC(C)(C)O 402, C-O in N#CCC=Cc1cccc(O)c1 467
ΔH = 622 - 869 = -247 kJ/mol